# Proton affinity by substituent, computed (isolated molecules, 298.15 K, machine-learned potential, ±0.4 kcal/mol)

substituent: molecule | product | proton affinity (kcal/mol)
cyano: N#CC(O)CC=O | N#CC(O)CC=[OH+] | 185.8
trifluoromethoxy: O=CCC(O)OC(F)(F)F | OC(CC=[OH+])OC(F)(F)F | 190.9
fluoro: O=CCC(O)F | OC(F)CC=[OH+] | 191.0
difluoromethyl: O=CCC(O)C(F)F | OC(CC=[OH+])C(F)F | 192.5
4-cyanophenyl: N#Cc1ccc(C(O)CC=O)cc1 | N#Cc1ccc(C(O)CC=[OH+])cc1 | 195.0
4-pyridyl: O=CCC(O)c1ccncc1 | OC(CC=[OH+])c1ccncc1 | 196.5
phenoxy: O=CCC(O)Oc1ccccc1 | OC(CC=[OH+])Oc1ccccc1 | 196.7
4-(trifluoromethyl)phenyl: O=CCC(O)c1ccc(C(F)(F)F)cc1 | OC(CC=[OH+])c1ccc(C(F)(F)F)cc1 | 197.1
chloromethyl: O=CCC(O)CCl | OC(CCl)CC=[OH+] | 197.1
ethynyl: C#CC(O)CC=O | C#CC(O)CC=[OH+] | 197.5
4-chlorophenyl: O=CCC(O)c1ccc(Cl)cc1 | OC(CC=[OH+])c1ccc(Cl)cc1 | 199.7
methyl: CC(O)CC=O | CC(O)CC=[OH+] | 200.1
ethyl: CCC(O)CC=O | CCC(O)CC=[OH+] | 201.3
isopropenyl: C=C(C)C(O)CC=O | C=C(C)C(O)CC=[OH+] | 201.8
hydroxymethyl: O=CCC(O)CO | OCC(O)CC=[OH+] | 202.3
allyl: C=CCC(O)CC=O | C=CCC(O)CC=[OH+] | 202.8
cyclopropyl: O=CCC(O)C1CC1 | OC(CC=[OH+])C1CC1 | 203.1
trimethylsilyl: C[Si](C)(C)C(O)CC=O | C[Si](C)(C)C(O)CC=[OH+] | 204.4
4-methoxyphenyl: COc1ccc(C(O)CC=O)cc1 | COc1ccc(C(O)CC=[OH+])cc1 | 205.1
methoxymethyl: COCC(O)CC=O | COCC(O)CC=[OH+] | 207.7